Geometry and vibrations, calculated (isolated molecules, Å, at the energy minimum)

**N/C=C\C=C\[SiH3], C4H9NSi**

Vibrational wavenumbers, cm⁻¹: 86, 111, 133, 167, 279, 301, 356, 469, 566, 590, 657, 687, 764, 821, 840, 950, 952, 958, 979, 1007, 1031, 1115, 1175, 1265, 1315, 1347, 1442, 1624, 1655, 1703, 2236, 2241, 2243, 3116, 3124, 3183, 3201, 3591, 3699
Zero-point energy: 74.3 kcal/mol
Entropy at 298.15 K (vibrations below 60 cm^-1 counted as 60): 368.3 J/(mol K)
Rotational constants (GHz): 9.432, 1.014, 0.926

15
C4H9NSi
H 0.232 0.620 -0.647
H -1.346 -0.964 1.518
C 1.138 -0.946 0.398
H 3.164 -2.052 -1.108
C -1.203 -0.213 0.754
H -3.166 0.482 1.028
C -2.242 0.602 0.480
H 3.847 -0.433 0.496
H 0.992 -1.701 1.167
Si 2.769 -0.788 -0.451
N -2.248 1.668 -0.402
C 0.091 -0.144 0.114
H -3.150 1.924 -0.761
H 2.661 0.274 -1.474
H -1.537 1.669 -1.112

**CCO/C(=N/O)[C@]1([C@H](Cl)CO)S[C@@H](C(C)=O)[C@H](O)S1, C10H16ClNO5S2**

Vibrational wavenumbers, cm⁻¹: 25, 38, 56, 71, 75, 93, 97, 112, 125, 141, 144, 166, 169, 186, 218, 226, 241, 258, 266, 286, 295, 298, 322, 333, 362, 380, 386, 388, 408, 438, 459, 496, 530, 586, 606, 648, 661, 690, 696, 754, 759, 824, 835, 881, 890, 937, 970, 992, 1031, 1041, 1048, 1053, 1081, 1086, 1099, 1107, 1148, 1177, 1188, 1206, 1222, 1253, 1283, 1293, 1301, 1303, 1314, 1323, 1386, 1395, 1401, 1415, 1423, 1436, 1439, 1471, 1481, 1497, 1498, 1506, 1527, 1682, 1768, 3025, 3046, 3050, 3052, 3064, 3093, 3105, 3109, 3124, 3134, 3142, 3164, 3173, 3759, 3809, 3847
Zero-point energy: 167.8 kcal/mol
Entropy at 298.15 K (vibrations below 60 cm^-1 counted as 60): 643.2 J/(mol K)
Rotational constants (GHz): 0.364, 0.277, 0.208

35
C10H16ClNO5S2
C -1.948 0.899 1.334
H 4.260 -2.135 2.451
H 2.574 -1.943 2.940
H -0.536 -0.876 -4.409
H -4.922 2.186 0.060
S -0.721 1.687 0.258
O -4.097 -0.040 0.909
C 0.341 -1.106 -2.709
H -0.242 -1.968 -2.373
H 0.327 1.021 -2.473
H 3.770 -0.995 0.274
O -0.465 -0.515 2.651
C -0.201 0.166 -2.071
Cl -1.903 0.375 -2.578
H -2.321 -1.089 2.037
C -1.473 -0.509 1.674
C -0.067 0.155 -0.533
H 1.376 -1.242 -2.391
O 1.752 -0.869 0.687
C 1.416 0.129 -0.150
N 2.323 0.967 -0.483
H -3.486 3.066 0.661
S -1.002 -1.268 0.112
C 3.120 -0.896 1.142
H -3.416 2.242 -0.886
O 0.367 -1.015 -4.113
H 2.572 2.583 -1.369
H 3.345 0.055 1.624
C -3.374 0.921 0.775
H -1.947 1.494 2.252
H 0.383 -0.613 2.203
H 2.985 -2.994 1.579
C 3.237 -2.065 2.085
C -3.838 2.190 0.116
O 1.811 2.004 -1.286

**C=C/C=C/C=C/C(=O)OC, C8H10O2**

Vibrational wavenumbers, cm⁻¹: 42, 68, 103, 116, 156, 185, 194, 254, 280, 312, 331, 391, 522, 544, 649, 736, 737, 860, 902, 928, 937, 962, 967, 1011, 1042, 1051, 1157, 1176, 1186, 1218, 1228, 1271, 1314, 1322, 1328, 1352, 1458, 1478, 1496, 1508, 1629, 1678, 1683, 1775, 3065, 3147, 3147, 3150, 3152, 3162, 3167, 3179, 3198, 3247
Zero-point energy: 101.7 kcal/mol
Entropy at 298.15 K (vibrations below 60 cm^-1 counted as 60): 432.8 J/(mol K)
Rotational constants (GHz): 7.924, 0.372, 0.356

20
C8H10O2
H 0.276 0.161 2.019
H -3.859 2.164 2.550
C 2.806 -1.792 -3.393
H 2.079 -2.499 -3.784
C -0.124 0.041 -0.111
C -1.959 1.336 2.954
C -0.453 0.389 1.250
H -2.343 1.205 0.821
H 2.809 -0.904 -4.020
C -1.615 0.979 1.595
O 2.485 -1.446 -2.043
H 1.795 -0.801 0.240
C 1.279 -0.869 -1.891
H -3.332 2.179 4.322
C 1.026 -0.547 -0.476
H -1.226 1.107 3.719
H 3.793 -2.238 -3.354
C -3.113 1.925 3.296
O 0.525 -0.657 -2.810
H -0.849 0.267 -0.886

**C=C/C=C\C=C/C(=O)OC, C8H10O2**

Vibrational wavenumbers, cm⁻¹: 33, 57, 103, 120, 152, 174, 183, 268, 302, 352, 371, 413, 532, 637, 673, 742, 772, 838, 855, 896, 932, 938, 987, 1013, 1036, 1039, 1065, 1179, 1186, 1216, 1234, 1258, 1284, 1331, 1385, 1438, 1474, 1496, 1496, 1508, 1606, 1666, 1674, 1770, 3064, 3145, 3149, 3157, 3170, 3179, 3187, 3208, 3226, 3246
Zero-point energy: 102.1 kcal/mol
Entropy at 298.15 K (vibrations below 60 cm^-1 counted as 60): 430.5 J/(mol K)
Rotational constants (GHz): 6.403, 0.449, 0.421

20
C8H10O2
C -1.905 1.681 2.096
C -2.487 2.684 2.769
C 0.116 -1.432 -0.235
H 2.162 -1.769 -3.634
H 2.713 -3.378 -3.088
C -0.252 0.974 0.345
C -0.896 1.909 1.081
C 1.145 -1.237 -1.272
H -2.220 3.714 2.574
C -0.485 -0.449 0.465
H -2.199 0.664 2.320
O 1.518 -2.430 -1.775
H 3.423 -1.891 -2.398
H 0.482 1.291 -0.379
H -0.156 -2.460 -0.046
H -0.641 2.948 0.905
C 2.521 -2.354 -2.791
H -1.220 -0.769 1.192
H -3.237 2.496 3.523
O 1.617 -0.191 -1.651

**C=C/C=C\C=C\C(=O)OC, C8H10O2**

Vibrational wavenumbers, cm⁻¹: 38, 71, 105, 116, 157, 188, 188, 222, 305, 316, 379, 392, 479, 650, 669, 741, 743, 827, 889, 920, 933, 950, 975, 1015, 1029, 1051, 1084, 1180, 1186, 1217, 1230, 1273, 1299, 1329, 1351, 1406, 1474, 1484, 1496, 1508, 1615, 1674, 1680, 1775, 3065, 3146, 3148, 3153, 3173, 3179, 3180, 3193, 3199, 3246
Zero-point energy: 101.9 kcal/mol
Entropy at 298.15 K (vibrations below 60 cm^-1 counted as 60): 432.2 J/(mol K)
Rotational constants (GHz): 4.879, 0.438, 0.403

20
C8H10O2
H 1.578 -1.200 -1.587
H -4.385 -2.845 1.264
C 2.425 1.967 -0.506
O -2.120 0.043 1.339
H 1.596 2.230 0.138
H 0.080 0.748 0.329
C 1.454 -0.273 -1.040
C -1.866 -0.937 0.680
C 3.422 2.845 -0.676
H -4.451 -1.069 1.090
C -3.851 -1.914 1.416
O -2.665 -2.017 0.623
H 3.416 3.807 -0.185
H 4.266 2.614 -1.312
C 0.257 -0.156 -0.240
C -0.669 -1.124 -0.158
H 3.265 0.455 -1.790
C 2.414 0.671 -1.155
H -3.594 -1.784 2.464
H -0.574 -2.059 -0.693

**CC(=O)[C@]1(CCN)C[C@@](NO)(C(C)(C)C)[C@H]1C(N)=O, C13H25N3O3**

Vibrational wavenumbers, cm⁻¹: 37, 46, 67, 80, 89, 109, 120, 145, 158, 169, 185, 207, 214, 225, 247, 272, 278, 289, 299, 308, 318, 333, 339, 362, 377, 379, 406, 424, 428, 466, 488, 504, 531, 547, 569, 570, 579, 621, 649, 663, 767, 778, 822, 841, 872, 886, 907, 927, 947, 954, 962, 971, 978, 997, 1011, 1018, 1041, 1044, 1058, 1065, 1096, 1104, 1123, 1128, 1142, 1170, 1195, 1206, 1217, 1246, 1264, 1265, 1273, 1294, 1306, 1331, 1360, 1379, 1391, 1399, 1409, 1412, 1428, 1433, 1437, 1471, 1475, 1483, 1486, 1489, 1491, 1494, 1508, 1514, 1515, 1520, 1532, 1632, 1663, 1715, 1760, 2982, 3026, 3033, 3033, 3043, 3055, 3066, 3081, 3096, 3104, 3106, 3115, 3131, 3132, 3134, 3134, 3137, 3151, 3158, 3487, 3532, 3578, 3587, 3687, 3719
Zero-point energy: 241.6 kcal/mol
Entropy at 298.15 K (vibrations below 60 cm^-1 counted as 60): 615.2 J/(mol K)
Rotational constants (GHz): 0.539, 0.360, 0.288

44
C13H25N3O3
H 1.467 -1.051 2.633
H 0.851 -0.780 -2.641
N -3.102 -1.691 -0.619
C -0.243 -0.726 0.018
H 0.104 2.382 -0.081
N 1.271 0.526 -1.361
H -2.465 -1.768 -1.404
C 3.016 1.446 0.863
C -1.185 0.672 -1.843
H 3.423 -0.893 -0.532
H -0.312 1.482 1.411
C -0.585 -1.410 1.321
N -0.302 -2.745 1.342
H -2.031 2.654 -1.729
C -0.091 1.400 0.348
O -1.192 -0.287 -2.601
H 3.405 1.636 -0.139
C -2.584 0.580 0.198
H -0.149 -1.465 -0.771
H 3.940 -1.116 1.144
C 1.883 -0.067 2.440
H -0.668 -3.254 2.129
H -2.566 0.319 1.253
C -1.149 0.493 -0.330
C 2.205 0.146 0.958
H 1.187 0.675 2.827
C 3.072 -1.025 0.489
H 3.880 1.381 1.524
H -0.408 2.567 -2.406
H 2.515 -1.961 0.534
H 2.813 0.013 3.007
C -1.375 2.070 -2.374
H 2.098 1.106 -1.427
O -1.012 -0.835 2.305
O 1.622 -0.662 -2.067
C 0.952 0.289 0.066
H -0.236 -3.240 0.472
H 2.422 2.307 1.173
C -3.582 -0.308 -0.539
H -4.519 -0.302 0.017
H -1.782 2.019 -3.380
H -3.797 0.113 -1.529
H -2.915 1.619 0.123
H -3.876 -2.310 -0.818